Electron affinities of radicals (computed, gas phase, 298.15 K, ±0.5 kcal/mol)

radical: anion | electron affinity (kcal/mol)
[CH2]C(=O)CC=NCNC(C)=O: [CH2-]C(=O)CC=NCNC(C)=O | 51.3
CC(=O)[CH]C=NCNC(C)=O: CC(=O)[CH-]C=NCNC(C)=O | 62.4
CC(=O)CC=NC[N]C(C)=O: CC(=O)CC=NC[N-]C(C)=O | 72.6
[CH2]C(=O)NCN=CCC(C)=O: [CH2-]C(=O)NCN=CCC(C)=O | 48.2
O=C[C]1CCCC1: O=C[C-]1CCCC1 | 33.8
CC(C)C1CC([S])CO1: CC(C)C1CC([S-])CO1 | 54.6
O=C([N]CCl)c1cccc(O)c1: O=C([N-]CCl)c1cccc(O)c1 | 81.6
[O]c1cccc(C(=O)NCCl)c1: O=C(NCCl)c1cccc([O-])c1 | 64.5
[O]CCC1CCC1CCl: [O-]CCC1CCC1CCl | 53.2
[C]#CC1CCCCC1C(C)C: [C-]#CC1CCCCC1C(C)C | 69.6
[C]#Cc1cccc(F)c1OC(C)=O: [C-]#Cc1cccc(F)c1OC(C)=O | 82.7
C#Cc1cccc(F)c1OC([CH2])=O: C#Cc1cccc(F)c1OC([CH2-])=O | 51.2
CC(C)(C)COC(=O)[CH]N: CC(C)(C)COC(=O)[CH-]N | 24.9
CC(C)(C)COC(=O)C[NH]: CC(C)(C)COC(=O)C[NH-] | 27.1